Imine formation with methylamine with CN by substituent (calculated, isolated molecules, 298.15 K, ±3 kJ/mol)

substituent	molecule	product	reaction enthalpy (kJ/mol)
trimethylsilyl	C[Si](C)(C)CC(=O)CCC(=O)O	CN=C(CCC(=O)O)C[Si](C)(C)C + O	5.5
carboxymethyl	O=C(O)CCC(=O)CCC(=O)O	CN=C(CCC(=O)O)CCC(=O)O + O	9.2
H	CC(=O)CCC(=O)O	CN=C(C)CCC(=O)O + O	-2.3
hydroxy	O=C(O)CCC(=O)CO	CN=C(CO)CCC(=O)O + O	2.8
oxiranyl	O=C(O)CCC(=O)CC1CO1	CN=C(CCC(=O)O)CC1CO1 + O	2.8
benzyl	O=C(O)CCC(=O)CCc1ccccc1	CN=C(CCC(=O)O)CCc1ccccc1 + O	-9.9
bromo	O=C(O)CCC(=O)CBr	CN=C(CBr)CCC(=O)O + O	-1.7